**Enthalpies of isomers (computed, isolated molecules, 298.15 K)**

C7H11FOS (±0.8 kJ/mol)

isomer                    enthalpy above the lowest of these (kJ/mol)
C[S@@](=O)/C=C(\CF)C1CC1  0.0
C[S@@](=O)/C=C(/CF)C1CC1  2.8

C8H12O4 (±2 kJ/mol)

isomer                     enthalpy above the lowest of these (kJ/mol)
CC(=O)O/C=C/C(=O)CCCO      0.0
CC(=O)OCC(=O)/C=C\CCO      6.1
CC(=O)COC(=O)/C=C\CCO      7.4
COC(=O)CC(=O)/C=C/CCO      11.3
COC/C=C/C(=O)CC(=O)OC      62.1
O=C(/C=C/[C@@H]1CO1)OCCCO  114.5

C8H13FO2 (±0.9 kJ/mol)

isomer                          enthalpy above the lowest of these (kJ/mol)
CC(C)(C)[C@@H]1COC(=O)[C@H]1F   0.0
CC(C)(C)[C@@H]1COC(=O)[C@@H]1F  6.2

C16H29BrFNOS3Si (±1.4 kJ/mol)

isomer                                                                       enthalpy above the lowest of these (kJ/mol)
CO[C@@]12CCN[C@@H](F)[C@@H](S)[C@]1(Br)[C@H]1SCSC[C@@H]1C[C@H]2[Si](C)(C)C   0.0
CO[C@@]12CCN[C@@H](F)[C@@H](S)[C@@]1(Br)[C@H]1SCSC[C@H]1C[C@@H]2[Si](C)(C)C  21.0
CO[C@@]12CCN[C@@H](F)[C@@H](S)[C@]1(Br)[C@@H]1SCSC[C@H]1C[C@@H]2[Si](C)(C)C  39.4

C13H15FO (±1 kJ/mol)

isomer                        enthalpy above the lowest of these (kJ/mol)
C=CO[C@@H](/C=C\CF)Cc1ccccc1  0.0
C=CO[C@@H](/C=C/CF)Cc1ccccc1  1.9

C10H10ClNO3 (±3 kJ/mol)

isomer                                 enthalpy above the lowest of these (kJ/mol)
NC(=O)[C@@H](Cc1ccc(Cl)cc1)C(=O)O      0.0
NCC(=O)OC(=O)Cc1ccc(Cl)cc1             93.8
O=C(O)C/C(Cc1ccc(Cl)cc1)=N/O           204.1
CC(=O)OC/C(=N\O)c1ccc(Cl)cc1           244.5
O=C(CCCl)O/N=C\Oc1ccccc1               302.4
O=C(CCCl)Cc1ccc([N+](=O)[O-])cc1       379.1
O=C[C@@H](Cl)CCc1ccc([N+](=O)[O-])cc1  398.7
O=[N+]([O-])c1ccc(/C=C/OCCCl)cc1       462.5